# Acidities of CC(=O)Oc1ccncc1C, computed (isolated molecules, 298.15 K, machine-learned potential, ±0.5 kcal/mol)

ion formed	atom	deprotonation enthalpy (kcal/mol)
[CH2-]C(=O)Oc1ccncc1C	C	355.1